Conformers of O=C(O)C/C(Cc1ccc(Cl)cc1)=N\O, computed (gas phase, atoms numbered as in the SMILES, hydrogens last, machine-learned potential, ±0.4 kJ/mol)

conformer,shape,relative energy (kJ/mol)
1,O1-C2-O3-H16 0°; O1-C2-C4-C5 10°; C2-C4-C5-C6 -77°; C4-C5-C6-C7 -63°; C5-C6-C7-C8 -67°,0.00
2,O1-C2-O3-H16 0°; O1-C2-C4-C5 2°; C2-C4-C5-C6 -60°; C4-C5-C6-C7 -52°; C5-C6-C7-C8 107°,0.01
3,O1-C2-O3-H16 0°; O1-C2-C4-C5 13°; C2-C4-C5-C6 -83°; C4-C5-C6-C7 -64°; C5-C6-C7-C8 114°,0.08
4,O1-C2-O3-H16 0°; O1-C2-C4-C5 -17°; C2-C4-C5-C6 112°; C4-C5-C6-C7 -54°; C5-C6-C7-C8 -62°,1.68
5,O1-C2-O3-H16 1°; O1-C2-C4-C5 -145°; C2-C4-C5-C6 -105°; C4-C5-C6-C7 -62°; C5-C6-C7-C8 113°,3.10